## Tautomeric equilibria (calculated, isolated molecules, 298.15 K, ±1.7 kJ/mol)

| tautomer A | tautomer B | ΔH (A to B) (kJ/mol) | ΔG (A to B) (kJ/mol) |
| --- | --- | --- | --- |
| CC(=O)C1CCCC1S | C=C(O)C1CCCC1S | 47 | 50 |
| CC(=O)C1CCCC1S | CC(O)=C1CCCC1S | 30 | 34 |
| CC1CCCC1C(N)=O | CC1CCCC1=C(N)O | 96 | 99 |
| CC1CCCC1C(N)=O | CC1CCCC1C(=N)O | 48 | 51 |
| CC1CCCC1[N+](=O)[O-] | CC1CCCC1=[N+]([O-])O | 43 | 43 |
| CCC1CCCC1C=O | CCC1CCCC1=CO | 30 | 30 |